Calculated isomers of C6H10N2O (isolated molecules, 298.15 K, ±0.8 kJ/mol)

| isomer | relative enthalpy (kJ/mol) |
| --- | --- |
| CC(=O)/C=C/C=N/CN | 0.0 |
| CC(=O)/C=C\C=N\CN | 9.9 |
| CC(=O)/C=C/C=N\CN | 16.3 |
| CC(=O)/C=C\C=N/CN | 30.5 |